Deprotonation enthalpies, computed (isolated molecules, 298.15 K, ±1.8 kJ/mol):

CC(O)=CCN

| ion formed | atom | deprotonation enthalpy (kJ/mol) |
| --- | --- | --- |
| CC([O-])=CCN | O | 1489.6 |

CC(O)=CP(C)C

| ion formed | atom | deprotonation enthalpy (kJ/mol) |
| --- | --- | --- |
| CC([O-])=CP(C)C | O | 1458.4 |

CC(O)=CS

| ion formed | atom | deprotonation enthalpy (kJ/mol) |
| --- | --- | --- |
| CC(O)=C[S-] | S | 1425.5 |
| CC([O-])=CS | O | 1468.7 |